# Enthalpies of isomers, computed (isolated molecules, 298.15 K, ±2 kJ/mol)

## C10H17F2NO2

| isomer | relative enthalpy (kJ/mol) |
| --- | --- |
| COC(=O)C(F)(F)C[C@@H]1CCCCCN1 | 0.0 |
| CCO[C@@H]1C[C@H]2CCO[C@H]2N(C(F)F)C1 | 33.1 |
| CO[C@@H]1CN[C@@H]2OCC[C@@H](C(F)F)[C@@H]2C1 | 39.8 |
| C=C[C@@H]1C[C@](O)(C(F)F)CCN1CCO | 64.4 |

## C4H4N2O

| isomer | relative enthalpy (kJ/mol) |
| --- | --- |
| N#CN1C[C@@H]1C=O | 0.0 |
| N#CC1=NOCC1 | 1.9 |